Electron affinities of radicals, calculated (gas phase, 298.15 K, ±0.5 kcal/mol)

radical: anion, electron affinity (kcal/mol)
- [O]C(=O)c1ncc(C=O)cn1: O=Cc1cnc(C(=O)[O-])nc1, 92.0